# Computed bond dissociation enthalpy by substituent (isolated molecules, 298.15 K, ±2 kJ/mol)

substituent: molecule, product, bond dissociation enthalpy (kJ/mol)
- dihydroxyboryl: CSC(=O)CCC(=O)B(O)O, [CH2]C(=O)SC + [CH2]C(=O)B(O)O, 323.1
- H: CSC(=O)CCC=O, [CH2]C(=O)SC + [CH2]C=O, 329.6
- nitro: CSC(=O)CCC(=O)[N+](=O)[O-], [CH2]C(=O)SC + [CH2]C(=O)[N+](=O)[O-], 333.8
- methylsulfonyl: CSC(=O)CCC(=O)S(C)(=O)=O, [CH2]C(=O)SC + [CH2]C(=O)S(C)(=O)=O, 334.2
- 4-methoxyphenyl: COc1ccc(C(=O)CCC(=O)SC)cc1, [CH2]C(=O)c1ccc(OC)cc1 + [CH2]C(=O)SC, 338.0
- hydroxy: CSC(=O)CCC(=O)O, [CH2]C(=O)SC + [CH2]C(=O)O, 342.7

- acetoxy: CC(=O)OCC(O)O, CC(=O)OC[C](O)O + [H], 390.2
- aminomethyl: NCCC(O)O, NCC[C](O)O + [H], 392.7
- acetamido: CC(=O)NCC(O)O, CC(=O)NC[C](O)O + [H], 394.5
- trifluoromethyl: OC(O)CC(F)(F)F, O[C](O)CC(F)(F)F + [H], 394.5
- 2-oxopropyl: CC(=O)CCC(O)O, CC(=O)CC[C](O)O + [H], 395.1
- carboxy: O=C(O)CC(O)O, O=C(O)C[C](O)O + [H], 395.2
- hydroxymethyl: OCCC(O)O, OCC[C](O)O + [H], 395.5
- nitro: O=[N+]([O-])CC(O)O, O=[N+]([O-])C[C](O)O + [H], 396.7
- tert-butyl: CC(C)(C)CC(O)O, CC(C)(C)C[C](O)O + [H], 397.0
- fluoromethyl: OC(O)CCF, O[C](O)CCF + [H], 397.3
- phenoxy: OC(O)COc1ccccc1, O[C](O)COc1ccccc1 + [H], 397.7
- ethynyl: C#CCC(O)O, C#CC[C](O)O + [H], 399.8
- H: CC(O)O, C[C](O)O + [H], 401.4
- ethyl: CCCC(O)O, CCC[C](O)O + [H], 401.6
- propargyl: C#CCCC(O)O, C#CCC[C](O)O + [H], 402.5
- silyl: OC(O)C[SiH3], O[C](O)C[SiH3] + [H], 403.9
- allyl: C=CCCC(O)O, C=CCC[C](O)O + [H], 404.1
- phenyl: OC(O)Cc1ccccc1, O[C](O)Cc1ccccc1 + [H], 405.5
- 4-methoxyphenyl: COc1ccc(CC(O)O)cc1, COc1ccc(C[C](O)O)cc1 + [H], 405.7
- hydroxy: OCC(O)O, OC[C](O)O + [H], 408.2

- tert-butyl: COC1CCN(C(C)(C)C)C1, COC1[CH]CN(C(C)(C)C)C1 + [H], 414.0
- hydroxymethyl: COC1CCN(CO)C1, COC1[CH]CN(CO)C1 + [H], 414.7
- cyclopropyl: COC1CCN(C2CC2)C1, COC1[CH]CN(C2CC2)C1 + [H], 414.8
- dimethylamino: COC1CCN(N(C)C)C1, COC1[CH]CN(N(C)C)C1 + [H], 415.0
- ethyl: CCN1CCC(OC)C1, CCN1C[CH]C(OC)C1 + [H], 415.1
- benzyl: COC1CCN(Cc2ccccc2)C1, COC1[CH]CN(Cc2ccccc2)C1 + [H], 415.1
- methylthio: COC1CCN(SC)C1, COC1[CH]CN(SC)C1 + [H], 415.5
- amino: COC1CCN(N)C1, COC1[CH]CN(N)C1 + [H], 415.5
- mercapto: COC1CCN(S)C1, COC1[CH]CN(S)C1 + [H], 415.7
- bromo: COC1CCN(Br)C1, COC1[CH]CN(Br)C1 + [H], 416.3
- hydroxy: COC1CCN(O)C1, COC1[CH]CN(O)C1 + [H], 416.7
- fluoro: COC1CCN(F)C1, COC1[CH]CN(F)C1 + [H], 417.6
- trifluoromethyl: COC1CCN(C(F)(F)F)C1, COC1[CH]CN(C(F)(F)F)C1 + [H], 418.0
- methylsulfonyl: COC1CCN(S(C)(=O)=O)C1, COC1[CH]CN(S(C)(=O)=O)C1 + [H], 418.5
- methoxycarbonyl: COC(=O)N1CCC(OC)C1, COC(=O)N1C[CH]C(OC)C1 + [H], 419.8
- acetoxy: COC1CCN(OC(C)=O)C1, COC1[CH]CN(OC(C)=O)C1 + [H], 420.0
- carboxy: COC1CCN(C(=O)O)C1, COC1[CH]CN(C(=O)O)C1 + [H], 420.0
- carbamoyl: COC1CCN(C(N)=O)C1, COC1[CH]CN(C(N)=O)C1 + [H], 420.8
- acetyl: COC1CCN(C(C)=O)C1, COC1[CH]CN(C(C)=O)C1 + [H], 423.0
- ethynyl: C#CN1CCC(OC)C1, C#CN1C[CH]C(OC)C1 + [H], 423.4